Calculated geometry (isolated molecules, Å, at the energy minimum):

26
C9H12N2O2S
N 1.316 2.163 1.414
H -3.637 0.417 1.396
O 2.212 0.597 2.793
H 1.944 -2.342 -0.008
C 2.019 1.038 1.675
S -2.806 -1.547 -1.494
C 1.114 -1.656 0.163
C -3.192 -0.040 0.527
H -0.040 -1.257 -2.325
H -4.730 -1.524 0.005
C -0.350 -0.276 -1.964
H 3.023 1.046 -0.239
C -1.928 0.333 -0.011
H -1.297 1.107 0.401
C -1.585 -0.395 -1.116
N 1.468 -0.326 -0.301
C 0.771 0.403 -1.203
H 0.233 -2.024 -0.348
C -3.782 -1.048 -0.177
H 0.901 -1.627 1.232
O 1.023 1.590 -1.404
H -0.542 0.353 -2.831
C 2.543 0.332 0.427
H 1.160 2.447 0.459
H 0.906 2.660 2.183
H 3.255 -0.422 0.750

Structure: CN(CC(N)=O)C(=O)Cc1cccs1